# Vibrations of O[C@@H](c1ccccc1)n1cccc1, C11H11NO (calculated, gas phase, harmonic)

Harmonic vibrations (cm^-1): 16, 41, 73, 149, 216, 242, 310, 324, 389, 411, 467, 496, 622, 626, 639, 652, 702, 707, 737, 740, 810, 846, 857, 864, 886, 889, 946, 986, 995, 1010, 1018, 1050, 1068, 1087, 1094, 1102, 1120, 1174, 1198, 1209, 1241, 1274, 1308, 1323, 1348, 1360, 1419, 1436, 1468, 1486, 1527, 1535, 1562, 1635, 1656, 3021, 3176, 3185, 3195, 3207, 3223, 3245, 3254, 3266, 3275, 3832
Zero-point energy: 5.345 eV
Entropy at 298.15 K (vibrations below 60 cm^-1 counted as 60): 430.1 J/(mol K)
Rotational constants (GHz): 1.742, 0.532, 0.460